Enthalpies of isomers, calculated (gas phase, 298.15 K, from a machine-learned potential, ±0.3 kcal/mol)

C14H24N2O3S2:

isomer,ΔH relative to the lowest isomer listed (kcal/mol)
O=S(=O)(N[C@H]1CCCO1)[C@H]1CC[C@]23SCC[C@H]2CC[C@@H]3N1,0.0
O=S(=O)(N[C@H]1CCCO1)[C@@H]1CC[C@]23SCC[C@H]2CC[C@H]3N1,3.0
O=S(=O)(N[C@H]1CCCO1)[C@H]1CC[C@@]23SCC[C@H]2CC[C@H]3N1,12.7

C7H11NO3S:

isomer,ΔH relative to the lowest isomer listed (kcal/mol)
C#C[C@H]1CCOC[C@@H]1S(N)(=O)=O,0.0
C#C[C@H]1CCOC[C@H]1S(N)(=O)=O,0.0